## Reaction energies, calculated (gas phase, 298.15 K, from a machine-learned potential, ±0.6 kcal/mol)

{"reaction": "C=CC1COC(Br)C1 + water (O) = CC(O)C1COC(Br)C1", "type": "addition of water to the C=C bond", "heat_of_reaction_kcal_per_mol": -12.6, "gibbs_energy_of_reaction_kcal_per_mol": -1.1, "log10_k": 0.8}
{"reaction": "C=CC1COC(Br)C1 = C=CC1C=COC1 + hydrogen bromide (Br)", "type": "loss of hydrogen bromide", "heat_of_reaction_kcal_per_mol": 18.3, "gibbs_energy_of_reaction_kcal_per_mol": 7.5, "log10_k": -5.5}
{"reaction": "C=CC1COC(Br)C1 + methane (C) = ethylene (C=C) + CC1COC(Br)C1", "type": "exchange of groups with methane", "heat_of_reaction_kcal_per_mol": 5.1, "gibbs_energy_of_reaction_kcal_per_mol": 4.2, "log10_k": -3.1}
{"reaction": "C=CC1COC(Br)C1 + hydrogen ([H][H]) = CCC1COC(Br)C1", "type": "hydrogenation of the C=C bond", "heat_of_reaction_kcal_per_mol": -30.2, "gibbs_energy_of_reaction_kcal_per_mol": -21.3, "log10_k": 15.6}
{"reaction": "C=CC1COC(Br)C1 + hydrogen chloride (Cl) = C=CC1COC(Cl)C1 + hydrogen bromide (Br)", "type": "exchange of bromine for chlorine", "heat_of_reaction_kcal_per_mol": 1.6, "gibbs_energy_of_reaction_kcal_per_mol": 1.6, "log10_k": -1.1}
{"reaction": "C=CC1COC(Br)C1 + hydrogen chloride (Cl) = CC(Cl)C1COC(Br)C1", "type": "addition of hydrogen chloride to the C=C bond", "heat_of_reaction_kcal_per_mol": -17.4, "gibbs_energy_of_reaction_kcal_per_mol": -6.0, "log10_k": 4.4}
{"reaction": "C=CC1COC(Br)C1 + water (O) = OCCC1COC(Br)C1", "type": "addition of water to the C=C bond", "heat_of_reaction_kcal_per_mol": -8.0, "gibbs_energy_of_reaction_kcal_per_mol": 3.3, "log10_k": -2.4}
{"reaction": "C=CC1COC(Br)C1 + 1,3-butadiene (C=CC=C) = BrC1CC(C2CC=CCC2)CO1", "type": "Diels-Alder reaction with 1,3-butadiene", "heat_of_reaction_kcal_per_mol": -39.9, "gibbs_energy_of_reaction_kcal_per_mol": -24.7, "log10_k": 18.1}